Geometry and vibrations, calculated (isolated molecules, Å, at the energy minimum):

**OB(O)/C=C\[C@H]1C[C@@H]1Br, C5H8BBrO2**

17
OB(O)/C=C\[C@H]1C[C@@H]1Br C5H8BBrO2
O -1.0952 1.9964 0.5203
B -0.1742 2.1985 -0.4643
O -0.0156 3.4850 -0.9079
C 0.6585 1.0252 -1.0589
C 0.6429 -0.2666 -0.6872
C -0.1771 -0.8679 0.3740
C -0.6660 -2.2955 0.1947
C 0.4233 -2.0008 1.1595
Br 0.0739 -2.1067 3.0319
H -1.5124 2.8213 0.7783
H 0.6442 3.5716 -1.5949
H 1.3426 1.2643 -1.8689
H 1.2934 -0.9659 -1.2079
H -0.8317 -0.2077 0.9193
H -0.3962 -2.8148 -0.7138
H -1.6415 -2.5252 0.5935
H 1.4309 -2.3112 0.9325

Frequencies (harmonic, cm-1): 31, 38, 106, 144, 210, 266, 305, 320, 396, 445, 512, 575, 610, 637, 681, 772, 783, 862, 902, 938, 974, 1014, 1020, 1040, 1065, 1094, 1116, 1147, 1226, 1261, 1283, 1318, 1364, 1429, 1474, 1487, 1672, 3105, 3128, 3144, 3202, 3227, 3244, 3852, 3899
Zero-point energy: 81.9 kcal/mol
Entropy at 298.15 K (vibrations below 60 cm^-1 counted as 60): 417.7 J/(mol K)
Rotational constants (GHz): 2.420, 0.426, 0.386

**OB(O)/C=C/[C@H]1C[C@H]1C(F)F, C6H9BF2O2**

20
OB(O)/C=C/[C@H]1C[C@H]1C(F)F C6H9BF2O2
O -1.7111 -2.2397 1.5086
B -0.7228 -2.7229 0.7040
O -0.4599 -4.0652 0.7572
C 0.0461 -1.7377 -0.2190
C -0.2100 -0.4218 -0.2103
C 0.4699 0.5714 -1.0565
C -0.2650 1.8214 -1.4755
C 0.8728 1.9274 -0.5131
C 0.5962 2.2878 0.9022
F 0.5963 3.6433 1.0401
F 1.5803 1.8167 1.7140
H -2.1074 -2.9350 2.0371
H 0.2478 -4.3353 0.1732
H 0.8223 -2.0963 -0.8910
H -0.9867 -0.0590 0.4560
H 1.1628 0.1567 -1.7753
H -1.2625 1.9480 -1.0783
H -0.1212 2.1913 -2.4779
H 1.8079 2.3309 -0.8750
H -0.3558 1.9182 1.2796

Frequencies (harmonic, cm-1): 32, 47, 63, 106, 120, 172, 242, 292, 300, 399, 419, 446, 508, 508, 555, 579, 591, 669, 822, 841, 854, 859, 910, 984, 1007, 1016, 1021, 1037, 1068, 1099, 1129, 1136, 1164, 1201, 1233, 1262, 1335, 1348, 1361, 1384, 1422, 1430, 1476, 1513, 1687, 3105, 3118, 3145, 3147, 3173, 3187, 3243, 3863, 3897
Zero-point energy: 96.5 kcal/mol
Entropy at 298.15 K (vibrations below 60 cm^-1 counted as 60): 446.3 J/(mol K)
Rotational constants (GHz): 2.053, 0.453, 0.415

**OB(O)/C=C/[C@H]1C[C@@H]1C(F)F, C6H9BF2O2**

20
OB(O)/C=C/[C@H]1C[C@@H]1C(F)F C6H9BF2O2
O -0.6545 2.2521 2.6764
B -0.0792 2.7241 1.5339
O 0.1120 4.0766 1.4347
C 0.3255 1.7225 0.4188
C 0.1109 0.4048 0.5398
C 0.4644 -0.6068 -0.4650
C 0.8873 -1.9830 -0.0057
C -0.4527 -1.7923 -0.6390
C -0.7042 -2.3200 -2.0104
F -1.6649 -1.5814 -2.6293
F 0.4175 -2.2307 -2.7767
H -0.8623 2.9642 3.2842
H 0.5139 4.3408 0.6078
H 0.7961 2.0728 -0.4967
H -0.3597 0.0354 1.4476
H 0.9388 -0.2432 -1.3656
H 1.6502 -2.4751 -0.5887
H 0.9139 -2.1672 1.0574
H -1.3231 -1.8341 0.0008
H -1.0298 -3.3595 -2.0245

Frequencies (harmonic, cm-1): 36, 58, 65, 94, 128, 168, 223, 282, 324, 372, 444, 474, 510, 513, 531, 563, 655, 695, 791, 831, 843, 895, 930, 986, 1014, 1016, 1022, 1035, 1073, 1094, 1119, 1130, 1171, 1184, 1228, 1260, 1319, 1344, 1380, 1401, 1418, 1423, 1457, 1510, 1690, 3095, 3118, 3132, 3153, 3181, 3186, 3249, 3864, 3897
Zero-point energy: 96.6 kcal/mol
Entropy at 298.15 K (vibrations below 60 cm^-1 counted as 60): 446.9 J/(mol K)
Rotational constants (GHz): 2.485, 0.386, 0.373

**OB(O)/C=C\[C@H]1C[C@H]1C(F)F, C6H9BF2O2**

20
OB(O)/C=C\[C@H]1C[C@H]1C(F)F C6H9BF2O2
O 1.0776 2.0852 0.5481
B 1.9224 1.4392 -0.3051
O 2.9028 2.1618 -0.9132
C 1.8345 -0.0935 -0.6136
C 0.7004 -0.7811 -0.8112
C -0.6630 -0.1789 -0.8433
C -1.8634 -1.0780 -0.8410
C -1.5760 -0.2403 0.3666
C -1.0627 -0.8707 1.6058
F -0.3160 0.0493 2.3023
F -2.0785 -1.2333 2.4280
H 0.4982 1.4923 1.0328
H 2.8864 3.0794 -0.6320
H 2.7624 -0.6495 -0.6951
H 0.7509 -1.8474 -1.0111
H -0.7478 0.7414 -1.4039
H -2.7210 -0.8133 -1.4382
H -1.6685 -2.1393 -0.7643
H -2.2078 0.6173 0.5527
H -0.4308 -1.7407 1.4358

Frequencies (harmonic, cm-1): 48, 64, 74, 116, 118, 182, 255, 303, 362, 377, 411, 448, 526, 580, 585, 635, 649, 687, 744, 797, 843, 853, 895, 990, 1014, 1020, 1034, 1060, 1067, 1080, 1123, 1131, 1139, 1205, 1224, 1252, 1321, 1343, 1371, 1375, 1419, 1460, 1476, 1512, 1665, 3111, 3125, 3142, 3154, 3173, 3183, 3241, 3837, 3852
Zero-point energy: 96.7 kcal/mol
Entropy at 298.15 K (vibrations below 60 cm^-1 counted as 60): 438.2 J/(mol K)
Rotational constants (GHz): 1.878, 0.656, 0.554

**OB(O)/C=C/[C@H]1C[C@@H]1OC(F)(F)F, C6H8BF3O3**

21
OB(O)/C=C/[C@H]1C[C@@H]1OC(F)(F)F C6H8BF3O3
O 0.8908 -1.7187 3.3158
B 0.1835 -2.4953 2.4479
O -0.0307 -3.8020 2.7944
C -0.3367 -1.8660 1.1257
C -0.1086 -0.5810 0.8202
C -0.5680 0.0921 -0.4028
C -1.0068 1.5465 -0.3393
C 0.2750 1.1752 -0.9945
O 0.3279 1.1643 -2.4084
C 0.6298 2.3465 -2.9692
F 0.6844 2.1764 -4.2771
F -0.2758 3.2927 -2.7069
F 1.8095 2.8191 -2.5544
H 1.1599 -2.2123 4.0928
H -0.5335 -4.2895 2.1430
H -0.9020 -2.4606 0.4121
H 0.4515 0.0285 1.5244
H -1.0896 -0.5194 -1.1259
H -0.9579 2.0489 0.6148
H -1.8201 1.8352 -0.9855
H 1.2177 1.4192 -0.5270

Frequencies (harmonic, cm-1): 27, 38, 48, 81, 108, 126, 149, 220, 284, 301, 363, 392, 442, 475, 499, 509, 520, 562, 607, 635, 659, 686, 816, 826, 859, 872, 918, 943, 1008, 1012, 1017, 1035, 1059, 1090, 1110, 1158, 1189, 1201, 1230, 1256, 1273, 1307, 1325, 1348, 1396, 1425, 1441, 1500, 1690, 3119, 3137, 3157, 3182, 3189, 3257, 3864, 3898
Zero-point energy: 94.1 kcal/mol
Entropy at 298.15 K (vibrations below 60 cm^-1 counted as 60): 478.9 J/(mol K)
Rotational constants (GHz): 2.404, 0.236, 0.236